## Calculated bond lengths and angles (isolated molecules, atoms numbered as in the SMILES, hydrogens last)

### CC(=O)Oc1cccnc1C(F)(F)F

bond	length (Å)
C1-C2	1.494
C2=O3	1.195
C2-O4	1.375
O4-C5	1.381
C5:C6	1.383
C6:C7	1.386
C7:C8	1.390
C8:N9	1.333
N9:C10	1.327
C10-C11	1.515
C11-F12	1.339
C11-F13	1.343
C11-F14	1.321
C10:C5	1.391

angle	value (degrees)
C1-C2-O3	127.3
C1-C2-O4	109.8
O3-C2-O4	122.8
C2-O4-C5	116.1
O4-C5-C6	121.4
O4-C5-C10	119.3
C6-C5-C10	119.2
C5-C6-C7	117.9
C6-C7-C8	118.8
C7-C8-N9	123.3
C8-N9-C10	117.6
N9-C10-C11	117.0
N9-C10-C5	123.1
C11-C10-C5	119.9

### CC(=O)Oc1cccnc1CN

bond	length (Å)
C1-C2	1.496
C2=O3	1.199
C2-O4	1.362
O4-C5	1.394
C5:C6	1.382
C6:C7	1.387
C7:C8	1.389
C8:N9	1.332
N9:C10	1.338
C10-C11	1.508
C11-N12	1.459
C10:C5	1.393

angle	value (degrees)
C1-C2-O3	126.4
C1-C2-O4	110.3
O3-C2-O4	123.3
C2-O4-C5	116.7
O4-C5-C6	118.0
O4-C5-C10	121.3
C6-C5-C10	120.7
C5-C6-C7	118.1
C6-C7-C8	118.2
C7-C8-N9	123.5
C8-N9-C10	118.9
N9-C10-C11	115.9
N9-C10-C5	120.7
C11-C10-C5	123.4

### CC(=O)Oc1cccnc1CO

bond	length (Å)
C1-C2	1.496
C2=O3	1.197
C2-O4	1.370
O4-C5	1.387
C5:C6	1.380
C6:C7	1.391
C7:C8	1.385
C8:N9	1.337
N9:C10	1.329
C10-C11	1.509
C11-O12	1.401
C10:C5	1.392

angle	value (degrees)
C1-C2-O3	126.7
C1-C2-O4	109.7
O3-C2-O4	123.6
C2-O4-C5	118.1
O4-C5-C6	123.1
O4-C5-C10	116.6
C6-C5-C10	120.3
C5-C6-C7	117.6
C6-C7-C8	118.9
C7-C8-N9	123.0
C8-N9-C10	118.6
N9-C10-C11	116.7
N9-C10-C5	121.6
C11-C10-C5	121.6